**Bond lengths and angles (calculated, isolated molecules, atoms numbered as in the SMILES, hydrogens last)**

**O=C(Nc1ccc2nnoc2c1)NC1CCCC1**

bond	length (Å)
O1=C2	1.215
C2-N3	1.385
N3-C4	1.397
C4:C5	1.420
C5:C6	1.376
C6:C7	1.394
C7:N8	1.383
N8:N9	1.244
N9:O10	1.469
O10:C11	1.335
C11:C12	1.391
C2-N13	1.371
N13-C14	1.449
C14-C15	1.523
C15-C16	1.533
C16-C17	1.553
C17-C18	1.535
C12:C4	1.391
C18-C14	1.528
C11:C7	1.385
N3-H19	1.004
C5-H20	1.082
C6-H21	1.079
C12-H22	1.075
N13-H23	1.006
C14-H24	1.090
C15-H25	1.088
C15-H26	1.095
C16-H27	1.089
C16-H28	1.088
C17-H29	1.088
C17-H30	1.089
C18-H31	1.094
C18-H32	1.088

angle	value (degrees)
O1-C2-N3	123.8
O1-C2-N13	123.1
N3-C2-N13	113.1
C2-N3-C4	127.5
N3-C4-C5	115.5
N3-C4-C12	123.0
C5-C4-C12	121.5
C4-C5-C6	122.0
C5-C6-C7	116.5
C6-C7-N8	131.9
C6-C7-C11	121.1
N8-C7-C11	106.9
C7-N8-N9	110.4
N8-N9-O10	109.1

**C[C@@]1(N)CCC[C@@H]([C@@H](Oc2ccc(Cl)cc2)OC(F)(F)F)C1**

bond	length (Å)
C1-C2	1.526
C2-N3	1.469
C2-C4	1.530
C4-C5	1.524
C5-C6	1.524
C6-C7	1.528
C7-C8	1.516
C8-O9	1.399
O9-C10	1.375
C10:C11	1.392
C11:C12	1.392
C12:C13	1.386
C13-Cl14	1.732
C13:C15	1.389
C15:C16	1.387
C8-O17	1.440
O17-C18	1.342
C18-F19	1.339
C18-F20	1.322
C18-F21	1.332
C7-C22	1.526
C22-C2	1.530
C16:C10	1.392
C1-H23	1.091
C1-H24	1.091
C1-H25	1.091
N3-H26	1.014
N3-H27	1.013
C4-H28	1.094
C4-H29	1.094
C5-H30	1.091
C5-H31	1.091
C6-H32	1.096
C6-H33	1.089
C7-H34	1.090
C8-H35	1.090
C11-H36	1.078
C12-H37	1.080
C15-H38	1.080
C16-H39	1.081
C22-H40	1.092
C22-H41	1.095

angle	value (degrees)
C1-C2-N3	112.2
C1-C2-C4	109.8
C1-C2-C22	109.3
N3-C2-C4	108.1
N3-C2-C22	107.5
C4-C2-C22	109.7
C2-C4-C5	112.8
C4-C5-C6	111.2
C5-C6-C7	110.5
C6-C7-C8	110.5
C6-C7-C22	110.0
C8-C7-C22	110.3
C7-C8-O9	115.3
C7-C8-O17	107.2

**CC(C)n1nc2c(n1)[C@@H](Oc1ccns1)C[C@@H](C(F)(F)F)C2**

bond	length (Å)
C1-C2	1.519
C2-C3	1.518
C2-N4	1.463
N4:N5	1.326
N5:C6	1.335
C6:C7	1.394
C7:N8	1.337
C7-C9	1.493
C9-O10	1.432
O10-C11	1.344
C11:C12	1.370
C12:C13	1.417
C13:N14	1.317
N14:S15	1.652
C9-C16	1.525
C16-C17	1.531
C17-C18	1.510
C18-F19	1.339
C18-F20	1.338
C18-F21	1.338
C17-C22	1.533
N8:N4	1.320
S15:C11	1.717
C22-C6	1.489
C1-H23	1.089
C1-H24	1.089
C1-H25	1.088
C2-H26	1.088
C3-H27	1.088
C3-H28	1.088
C3-H29	1.089
C9-H30	1.094
C12-H31	1.076
C13-H32	1.081
C16-H33	1.088
C16-H34	1.091
C17-H35	1.093
C22-H36	1.088
C22-H37	1.092

angle	value (degrees)
C1-C2-C3	112.4
C1-C2-N4	109.7
C3-C2-N4	109.8
C2-N4-N5	122.0
C2-N4-N8	121.9
N5-N4-N8	116.1
N4-N5-C6	103.4
N5-C6-C7	108.5
N5-C6-C22	126.4
C7-C6-C22	125.1
C6-C7-N8	108.7
C6-C7-C9	124.1
N8-C7-C9	127.2
C7-N8-N4	103.3

**N#CCCC(=C=O)c1ccc([N+](=O)[O-])cc1**

bond	length (Å)
N1#C2	1.156
C2-C3	1.462
C3-C4	1.536
C4-C5	1.509
C5=C6	1.326
C6=O7	1.157
C5-C8	1.466
C8:C9	1.404
C9:C10	1.382
C10:C11	1.388
C11-N12	1.463
N12=O13	1.222
N12-O14	1.223
C11:C15	1.383
C15:C16	1.388
C16:C8	1.400
C3-H17	1.090
C3-H18	1.090
C4-H19	1.089
C4-H20	1.090
C9-H21	1.083
C10-H22	1.078
C15-H23	1.079
C16-H24	1.080

angle	value (degrees)
N1-C2-C3	177.7
C2-C3-C4	110.8
C3-C4-C5	112.6
C4-C5-C6	117.6
C4-C5-C8	123.1
C6-C5-C8	119.3
C5-C6-O7	178.9
C5-C8-C9	121.3
C5-C8-C16	120.3
C9-C8-C16	118.4
C8-C9-C10	121.2
C9-C10-C11	118.8
C10-C11-N12	119.1
C10-C11-C15	121.7

**C[Si](C)(C)CC(=O)O/N=C/Cc1ccccc1**

bond	length (Å)
C1-Si2	1.864
Si2-C3	1.865
Si2-C4	1.863
Si2-C5	1.901
C5-C6	1.486
C6=O7	1.200
C6-O8	1.381
O8-N9	1.409
N9=C10	1.272
C10-C11	1.499
C11-C12	1.504
C12:C13	1.392
C13:C14	1.391
C14:C15	1.390
C15:C16	1.392
C16:C17	1.389
C17:C12	1.394
C1-H18	1.092
C1-H19	1.091
C1-H20	1.090
C3-H21	1.091
C3-H22	1.091
C3-H23	1.091
C4-H24	1.091
C4-H25	1.091
C4-H26	1.091
C5-H27	1.086
C5-H28	1.090
C10-H29	1.087
C11-H30	1.093
C11-H31	1.092
C13-H32	1.083
C14-H33	1.081
C15-H34	1.081
C16-H35	1.081
C17-H36	1.083

angle	value (degrees)
C1-Si2-C3	110.3
C1-Si2-C4	110.1
C1-Si2-C5	110.9
C3-Si2-C4	111.2
C3-Si2-C5	106.9
C4-Si2-C5	107.3
Si2-C5-C6	111.9
C5-C6-O7	125.6
C5-C6-O8	118.5
O7-C6-O8	115.9
C6-O8-N9	114.0
O8-N9-C10	109.8
N9-C10-C11	119.6
C10-C11-C12	113.8